**Computed geometry (isolated molecules, Å, at the energy minimum)**

25
C10H11NO3
H 2.70 2.06 -2.26
H -2.85 3.16 0.70
H -2.40 0.24 1.73
C 1.48 -0.10 0.69
H 1.15 -0.72 1.51
H 0.43 2.39 -1.35
H -2.43 -3.21 -0.69
H -0.78 -2.89 -1.23
C 2.76 -0.29 0.17
H -0.84 -0.14 2.47
C 1.08 1.64 -0.92
H 4.19 0.34 -1.29
O -1.03 -2.41 1.34
O -1.78 -1.26 -0.43
C 2.36 1.46 -1.43
H -2.16 -2.23 -2.16
O -2.58 2.28 0.98
H 3.40 -1.04 0.60
C -1.79 -2.49 -1.17
C -1.35 -1.37 0.83
C -0.73 1.06 0.70
C 0.63 0.87 0.15
C 3.20 0.49 -0.89
N -1.29 2.18 0.44
C -1.36 -0.02 1.52

Structure: COC(=O)C/C(=N\O)c1ccccc1

22
C8H9NO3S
S 1.67 -1.03 -0.43
H 0.43 -0.53 2.91
O -0.14 1.61 2.66
O -0.28 0.76 -3.03
O -1.57 0.38 -1.24
H 0.05 2.69 -0.92
H -0.51 2.37 3.12
C 1.49 -2.15 1.85
N -0.13 2.05 1.34
H 2.47 -3.23 0.20
C -2.45 -0.36 -2.09
H 1.57 -2.87 2.65
C 0.39 1.66 -0.90
C -0.50 0.88 -1.85
H -1.91 -1.20 -2.54
C 0.87 -0.88 2.00
C 0.36 1.18 0.52
C 0.89 -0.14 0.83
C 1.96 -2.36 0.58
H -3.25 -0.72 -1.45
H -2.84 0.27 -2.88
H 1.40 1.63 -1.32

Structure: COC(=O)C/C(=N/O)c1cccs1

22
C8H9NO3S
O -0.16 -3.29 0.17
H 1.03 1.65 -4.26
C 1.37 1.94 -2.11
H -2.35 0.79 3.07
C 1.22 1.13 -0.95
H -0.45 -4.04 -0.36
C -0.21 0.08 1.73
O 0.13 1.07 2.32
C -2.45 0.69 1.99
H 1.44 1.47 0.05
C 0.73 -0.96 1.16
H 0.59 -1.89 1.71
H -3.42 0.28 1.73
C 0.49 -1.21 -0.30
N 0.08 -2.32 -0.80
H -2.30 1.66 1.53
C 1.02 1.28 -3.25
S 0.50 -0.32 -2.94
C 0.76 -0.13 -1.24
H 1.74 -0.60 1.32
H 1.72 2.96 -2.09
O -1.49 -0.25 1.50

Structure: COC(=O)C/C(=N\O)c1cccs1

18
C5H8FNO3
H 1.67 -0.39 -0.25
C 0.21 0.62 -1.44
H 0.20 -1.82 3.63
H 0.43 -1.43 -0.94
H 2.22 2.75 -0.92
C 0.62 -0.45 -0.49
N 0.81 1.75 -1.58
H -1.37 -1.56 2.82
C -0.19 -0.38 0.79
O 1.88 1.88 -0.70
H -0.43 -0.17 3.39
H -1.11 1.26 -2.98
O -1.20 0.26 0.94
O 0.36 -1.15 1.74
C -0.36 -1.17 2.98
H -1.88 0.32 -1.67
C -1.00 0.43 -2.29
F -0.86 -0.75 -3.02

Structure: COC(=O)C/C(CF)=N\O

19
C5H9NO4
H -3.02 -0.78 -0.62
H -1.72 -1.95 -0.46
C 3.31 0.69 -0.18
H -0.68 1.63 -0.59
C -0.33 0.99 0.22
H -2.79 -1.28 2.77
H -0.19 1.59 1.11
O -1.49 -0.48 -1.92
O 1.14 -0.54 -0.94
H 4.02 1.36 0.29
C 1.00 0.43 -0.23
N -1.67 -0.25 1.71
H 3.47 -0.33 0.15
C -1.34 -0.09 0.48
O -2.63 -1.27 1.83
H -0.55 -0.68 -1.96
O 2.02 1.14 0.24
H 3.39 0.74 -1.26
C -1.93 -0.90 -0.65

Structure: COC(=O)C/C(CO)=N/O

19
C5H9NO4
C -0.67 0.28 -0.70
H 1.14 -1.88 -0.55
O 0.38 -0.87 1.14
C -0.52 -0.18 0.73
H -1.27 -0.47 -1.22
C 1.18 -0.79 -2.16
O -1.54 0.23 1.48
N 1.47 1.36 -1.22
H 0.64 -0.86 -3.10
H -2.38 0.18 3.31
H 2.24 -0.64 -2.38
H -1.47 -1.30 2.89
O 0.89 2.36 -0.42
H 1.58 3.02 -0.40
H -1.19 1.23 -0.72
C 0.68 0.37 -1.36
O 0.94 -2.01 -1.49
H -0.60 0.18 3.33
C -1.49 -0.21 2.85

Structure: COC(=O)C/C(CO)=N\O